# Bonds broken and formed (calculated, gas phase, 298.15 K, bond dissociation enthalpies in kJ/mol, machine-learned potential, ±2 kJ/mol)

N#Cn1cnc(F)n1 + chlorine, ClCl → N#Cn1nc(F)nc1Cl + hydrogen chloride, Cl: ΔH -103.3 kJ/mol
  broken: C-H in N#Cn1cnc(F)n1 505.0, Cl-Cl in chlorine, ClCl 242.0
  formed: C-Cl in N#Cn1nc(F)nc1Cl 419.2, H-Cl in hydrogen chloride, Cl 431.1